Computed geometry of CO[C@H]1CCS[C@H](OCOc2cccc(CN)c2)C1, C14H21NO3S (isolated molecules, Å, at the energy minimum)

40
CO[C@H]1CCS[C@H](OCOc2cccc(CN)c2)C1 C14H21NO3S
H 4.208 2.602 1.519
C -1.719 -0.226 -0.925
H -0.450 -4.308 -1.615
H -3.125 -4.350 -2.781
C 0.890 1.674 1.832
H 1.301 -0.828 0.766
C -1.705 -2.614 -1.303
H -2.050 -5.570 -2.792
C 2.369 -0.723 0.972
C -2.451 -0.396 0.244
H 2.567 -1.064 1.992
H 0.616 2.371 2.626
H -2.721 2.190 -0.513
C 0.368 2.187 0.511
H -3.392 -1.826 1.526
C -1.272 -3.800 -2.126
H 2.932 3.503 2.350
H 2.730 1.105 2.775
H -2.717 0.444 0.866
H 3.267 4.378 0.049
C -2.818 -1.689 0.620
H -1.320 2.966 -1.330
H -0.877 -3.436 -3.080
H 2.953 2.775 -0.619
N -2.360 -4.766 -2.265
C -2.455 -2.791 -0.137
H -0.779 -1.161 -2.596
O -1.312 0.986 -1.422
H 2.922 -1.346 0.275
C -1.347 -1.331 -1.691
S 0.971 3.877 0.174
O 2.822 0.601 0.785
H 0.713 1.544 -0.300
O -1.041 2.192 0.562
C 2.731 3.444 0.211
H -2.749 -3.789 0.155
C -1.649 2.142 -0.698
H 0.402 0.721 2.046
C 2.408 1.501 1.804
C 3.136 2.809 1.533

Rotational constants (GHz): 0.630, 0.178, 0.157